# Reaction thermochemistry, calculated (isolated molecules, 298.15 K, ±0.7 kcal/mol)

reaction	type	heat of reaction (kcal/mol)	Gibbs energy of reaction (kcal/mol)	log10 K
CCN1CC(Cl)C(S(C)(=O)=O)CC1=O + Cl → CCN1CCC(S(C)(=O)=O)CC1=O + ClCl	reverse of the chlorination of a saturated carbon	27.2	26.3	-19.3
CC + CN1CCC(S(C)(=O)=O)CC1=O → CCN1CCC(S(C)(=O)=O)CC1=O + C	reverse of the exchange of groups with methane	-4.5	-3.1	2.3
O=C1CC(S)CCN1CCCl + Cl → CCN1CCC(S)CC1=O + ClCl	reverse of the chlorination of a saturated carbon	29.5	27.8	-20.4
CC + CN1CCC(S)CC1=O → CCN1CCC(S)CC1=O + C	reverse of the exchange of groups with methane	-4.4	-3.2	2.4
CN(C)C1CCN(C(N)=O)C(=O)C1 → CN(C)C1CCN(C#N)C(=O)C1 + O	reverse of the addition of water to the C≡N bond	34.9	23.2	-17.0
CN(C)C1(Cl)CCN(C#N)C(=O)C1 + Cl → CN(C)C1CCN(C#N)C(=O)C1 + ClCl	reverse of the chlorination of a saturated carbon	35.6	34.9	-25.6